Dissociation curves, calculated (gas phase, molecules kept rigid in the shapes that they have in contact, zero with the same shapes far apart, from a machine-learned potential, ±0.004 eV)

O=COCCBr and acetamide (CC(N)=O), C···O:

distance (Å): energy (eV)
2.46: -0.216
2.66: -0.348
2.86: -0.379
3.06: -0.361
3.26: -0.323
3.56: -0.258
3.86: -0.200
4.36: -0.130
4.86: -0.087
5.86: -0.042
6.86: -0.022
8.86: -0.009

C#CC/C=C/N and hydrogen cyanide (C#N), C···C:

2.76: -0.176
2.96: -0.256
3.16: -0.276
3.36: -0.264
3.56: -0.238
3.86: -0.193
4.16: -0.151
4.66: -0.099
5.16: -0.065
6.16: -0.029
7.16: -0.015
9.16: -0.005